**Reaction enthalpies from bond strengths (computed, isolated molecules, 298.15 K, bond dissociation enthalpies in kJ/mol, ±2 kJ/mol)**

NC(=O)COC(=O)NCBr + CCl -> CNC(=O)COC(=O)NCBr + Cl; broken N-H in NC(=O)COC(=O)NCBr 482, C-Cl in CCl 350; formed N-C in CNC(=O)COC(=O)NCBr 409, H-Cl in Cl 431; ΔH 832 - 840 = -8 kJ/mol

NCC(C=O)C[SiH3] + F -> O=CF + NCCC[SiH3]; broken C-C in NCC(C=O)C[SiH3] 341, F-H in F 570; formed C-F in O=CF 504, C-H in NCCC[SiH3] 406; ΔH 911 - 910 = 1 kJ/mol